Calculated conformers (isolated molecules, atoms numbered as in the SMILES, hydrogens last, from a machine-learned potential, ±0.4 kJ/mol)

CP(C)/N=C/C=C\C(=O)O:

conformer,shape,relative energy (kJ/mol)
1,C1-P2-N4-C5 -132°; N4-C5-C6-C7 -178°; C6-C7-C8-O9 0°; C7-C8-O10-H20 -180°,0.0
2,C1-P2-N4-C5 105°; N4-C5-C6-C7 177°; C6-C7-C8-O9 -4°; C7-C8-O10-H20 180°,7.4
3,C1-P2-N4-C5 131°; N4-C5-C6-C7 -180°; C6-C7-C8-O9 0°; C7-C8-O10-H20 -180°,7.6
4,C1-P2-N4-C5 135°; N4-C5-C6-C7 1°; C6-C7-C8-O9 180°; C7-C8-O10-H20 0°; hydrogen bond O10-H···N4 1.64 Å,8.3
5,C1-P2-N4-C5 -153°; N4-C5-C6-C7 176°; C6-C7-C8-O9 -177°; C7-C8-O10-H20 180°,12.2

CP(C)/N=C\C=C/C(=O)O:

conformer,shape,relative energy (kJ/mol)
1,C1-P2-N4-C5 -173°; N4-C5-C6-C7 165°; C6-C7-C8-O9 -8°; C7-C8-O10-H20 -180°,0.0
2,C1-P2-N4-C5 -132°; N4-C5-C6-C7 179°; C6-C7-C8-O9 -1°; C7-C8-O10-H20 180°,4.7